Conformers (computed, gas phase, atoms numbered as in the SMILES, hydrogens last, from a machine-learned potential, ±0.1 kcal/mol)

**Cc1ccc(/C=C/OCC#N)cc1**

conformer  shape                                                  ΔE (kcal/mol)
1          C4-C5-C6-C7 -152°; C6-C7-O8-C9 4°; C7-O8-C9-C10 -73°   0.00
2          C4-C5-C6-C7 -157°; C6-C7-O8-C9 1°; C7-O8-C9-C10 178°   0.67
3          C4-C5-C6-C7 -20°; C6-C7-O8-C9 154°; C7-O8-C9-C10 64°   1.40
4          C4-C5-C6-C7 156°; C6-C7-O8-C9 155°; C7-O8-C9-C10 -70°  1.66
5          C4-C5-C6-C7 -21°; C6-C7-O8-C9 152°; C7-O8-C9-C10 174°  2.63

**Cc1ccc(/C=C\OCC#N)cc1**

conformer  shape                                                   ΔE (kcal/mol)
1          C4-C5-C6-C7 178°; C6-C7-O8-C9 -173°; C7-O8-C9-C10 -67°  0.00
2          C4-C5-C6-C7 178°; C6-C7-O8-C9 -172°; C7-O8-C9-C10 -66°  0.01
3          C4-C5-C6-C7 -177°; C6-C7-O8-C9 177°; C7-O8-C9-C10 68°   0.02
4          C4-C5-C6-C7 5°; C6-C7-O8-C9 167°; C7-O8-C9-C10 175°     0.83
5          C4-C5-C6-C7 4°; C6-C7-O8-C9 167°; C7-O8-C9-C10 173°     0.86

**CP(C)[C@@H]1CC[C@H](O)C1=O**

conformer  shape                                                                  ΔE (kcal/mol)
1          C1-P2-C4-C5 -76°; C6-C7-O8-H23 -142°; hydrogen bond O8-H···O10 2.25 Å  0.00
2          C1-P2-C4-C5 80°; C6-C7-O8-H23 -147°; hydrogen bond O8-H···O10 2.26 Å   0.08
3          C1-P2-C4-C5 -56°; C6-C7-O8-H23 -139°; hydrogen bond O8-H···O10 2.21 Å  1.73
4          C1-P2-C4-C5 85°; C6-C7-O8-H23 -173°                                    1.78
5          C1-P2-C4-C5 -165°; C6-C7-O8-H23 -167°                                  2.17

**C=CC/C=N/C[SiH3]**

conformer  shape                                                  ΔE (kcal/mol)
1          C1-C2-C3-C4 114°; C2-C3-C4-N5 115°; C4-N5-C6-Si7 112°  0.00
2          C1-C2-C3-C4 -16°; C2-C3-C4-N5 117°; C4-N5-C6-Si7 109°  0.34

**C=CC/C=N\C[SiH3]**

conformer  shape                                                ΔE (kcal/mol)
1          C1-C2-C3-C4 -9°; C2-C3-C4-N5 85°; C4-N5-C6-Si7 98°   0.00
2          C1-C2-C3-C4 115°; C2-C3-C4-N5 91°; C4-N5-C6-Si7 97°  0.54

**CC(=O)O[C@@H]1CCN(Br)C(=O)C1**

conformer  shape                                ΔE (kcal/mol)
1          C1-C2-O4-C5 -180°; C2-O4-C5-C6 -80°  0.00
2          C1-C2-O4-C5 -180°; C2-O4-C5-C6 -81°  0.51
3          C1-C2-O4-C5 180°; C2-O4-C5-C6 62°    3.34
4          C1-C2-O4-C5 -180°; C2-O4-C5-C6 -76°  3.47
5          C1-C2-O4-C5 -179°; C2-O4-C5-C6 -73°  3.83